Computed bonds broken and formed (gas phase, 298.15 K, bond dissociation enthalpies in kJ/mol, from a machine-learned potential, ±3 kJ/mol):

CC(=O)c1cccc(C(=O)OCC(C)(C)C)c1 + hydrogen fluoride, F → fluoromethane, CF + CC(=O)c1cccc(C(=O)OCC(C)C)c1: ΔH 70 kJ/mol
  broken: C-C in CC(=O)c1cccc(C(=O)OCC(C)(C)C)c1 369, F-H in hydrogen fluoride, F 570
  formed: C-F in fluoromethane, CF 461, C-H in CC(=O)c1cccc(C(=O)OCC(C)C)c1 408

CC(=O)c1cccc(C(=O)OCC=O)c1 + hydrogen peroxide, OO → CC(=O)c1cccc(C(=O)OCO)c1 + formic acid, O=CO: ΔH -330 kJ/mol
  broken: C-C in CC(=O)c1cccc(C(=O)OCC=O)c1 337, O-O in hydrogen peroxide, OO 210
  formed: C-O in CC(=O)c1cccc(C(=O)OCO)c1 420, C-O in formic acid, O=CO 457

CC(=O)c1cccc(C(=O)OCN(C)C)c1 + ammonia, N → CN(C)N + COC(=O)c1cccc(C(C)=O)c1: ΔH 122 kJ/mol
  broken: N-C in CC(=O)c1cccc(C(=O)OCN(C)C)c1 350, N-H in ammonia, N 449
  formed: N-N in CN(C)N 261, C-H in COC(=O)c1cccc(C(C)=O)c1 416

CC(=O)c1cccc(C(=O)OCS)c1 + water, O → O=C(O)OCS + acetophenone, CC(=O)c1ccccc1: ΔH 8 kJ/mol
  broken: C-C in CC(=O)c1cccc(C(=O)OCS)c1 454, O-H in water, O 496
  formed: C-O in O=C(O)OCS 470, C-H in acetophenone, CC(=O)c1ccccc1 472